Calculated forces (±0.009 eV/Å), one bond to hydrogen stretched or pressed. Atoms in the order of the SMILES, hydrogens last

molecule                            bond     relaxed length (Å)  length (Å)  force on H, away from its neighbour (eV/Å)  energy above the relaxed shape (eV)
CCC[C@H](CN)OC(F)(F)F               C2–H15   1.09                1.20        -2.62                                       0.16
CC(=O)O[C@H](C[S@@](C)=O)[C@H]1CO1  C6–H17   1.09                1.32        -3.89                                       0.52
COc1ccc(CC(=O)/N=C\C(=O)O)cc1       C1–H18   1.08                1.30        -3.83                                       0.51
C=C(C)CN(C)/C=C\C                   C3–H13   1.08                1.30        -3.93                                       0.53
CC/C=C\C=C\C=O                      C5–H16   1.09                1.20        -2.74                                       0.16
C#CCC[C@H](C)Cl                     C1–H8    1.06                1.27        -4.79                                       0.62
NC(=O)[C@H]1C(=O)OC[C@H]1C(F)F      C10–H19  1.08                0.96        6.64                                        0.38